# Bonds broken and formed, calculated (gas phase, 298.15 K, bond dissociation enthalpies in kJ/mol, ±2 kJ/mol)

C#Cc1ccccc1C=NO + S -> C#Cc1ccccc1S + C=NO; broken C-C in C#Cc1ccccc1C=NO 473.5, S-H in S 380.5; formed C-S in C#Cc1ccccc1S 376.9, C-H in C=NO 440.4; ΔH 854.0 - 817.3 = 36.7 kJ/mol

C#Cc1cccn1C + [H][H] -> Cn1cccc1 + C#C; broken C-C in C#Cc1cccn1C 622.1, H-H in [H][H] 435.4; formed C-H in Cn1cccc1 500.6, C-H in C#C 557.2; ΔH 1057.5 - 1057.8 = -0.3 kJ/mol